# Conformers, calculated (gas phase, atoms numbered as in the SMILES, hydrogens last, from a machine-learned potential, ±0.004 eV)

## CCc1ccc(C2CC2)nn1

| conformer | shape | energy above the lowest (eV) |
| --- | --- | --- |
| 1 | C1-C2-C3-C4 91°; C5-C6-C7-C8 144° | 0.000 |
| 2 | C1-C2-C3-C4 -85°; C5-C6-C7-C8 -35° | 0.055 |

## CCc1ccc(C=O)nn1

| conformer | shape | energy above the lowest (eV) |
| --- | --- | --- |
| 1 | C1-C2-C3-C4 -85°; C5-C6-C7-O8 0° | 0.000 |
| 2 | C1-C2-C3-C4 98°; C5-C6-C7-O8 179° | 0.244 |
| 3 | C1-C2-C3-C4 -180°; C5-C6-C7-O8 179° | 0.277 |

## CCc1ccc(CC)nn1

| conformer | shape | energy above the lowest (eV) |
| --- | --- | --- |
| 1 | C1-C2-C3-C4 85°; C5-C6-C7-C8 85° | 0.000 |
| 2 | C1-C2-C3-C4 85°; C5-C6-C7-C8 -86° | 0.000 |
| 3 | C1-C2-C3-C4 -79°; C5-C6-C7-C8 -88° | 0.001 |
| 4 | C1-C2-C3-C4 -160°; C5-C6-C7-C8 -87° | 0.029 |

## CCc1ccc(N(C)C)nn1

| conformer | shape | energy above the lowest (eV) |
| --- | --- | --- |
| 1 | C1-C2-C3-C4 -80°; C5-C6-N7-C8 19° | 0.000 |
| 2 | C1-C2-C3-C4 94°; C5-C6-N7-C8 167° | 0.001 |

## CCc1ccc(NC(C)=O)nn1

| conformer | shape | energy above the lowest (eV) |
| --- | --- | --- |
| 1 | C1-C2-C3-C4 84°; C5-C6-N7-C8 -1°; C6-N7-C8-C9 -178° | 0.000 |
| 2 | C1-C2-C3-C4 86°; C5-C6-N7-C8 -180°; C6-N7-C8-C9 -1° | 0.202 |
| 3 | C1-C2-C3-C4 -88°; C5-C6-N7-C8 -36°; C6-N7-C8-C9 6° | 0.238 |
| 4 | C1-C2-C3-C4 85°; C5-C6-N7-C8 1°; C6-N7-C8-C9 -1° | 0.249 |

## CCc1ccc(S(C)(=O)=O)nn1

| conformer | shape | energy above the lowest (eV) |
| --- | --- | --- |
| 1 | C1-C2-C3-C4 91°; C5-C6-S7-C8 145° | 0.000 |
| 2 | C1-C2-C3-C4 91°; C5-C6-S7-C8 -149° | 0.002 |
| 3 | C1-C2-C3-C4 177°; C5-C6-S7-C8 166° | 0.034 |